# Conformers (calculated, gas phase, atoms numbered as in the SMILES, hydrogens last, machine-learned potential, ±0.4 kJ/mol)

## Cc1ccc(-c2ccc(CCO)cc2)cc1

conformer,shape,ΔE (kJ/mol)
1,C4-C5-C6-C7 142°; C8-C9-C10-C11 -82°; C9-C10-C11-O12 -61°; C10-C11-O12-H28 57°,0.0
2,C4-C5-C6-C7 -39°; C8-C9-C10-C11 -98°; C9-C10-C11-O12 62°; C10-C11-O12-H28 -57°,0.1
3,C4-C5-C6-C7 -39°; C8-C9-C10-C11 82°; C9-C10-C11-O12 180°; C10-C11-O12-H28 -180°,5.1
4,C4-C5-C6-C7 38°; C8-C9-C10-C11 87°; C9-C10-C11-O12 178°; C10-C11-O12-H28 64°,5.5
5,C4-C5-C6-C7 144°; C8-C9-C10-C11 -78°; C9-C10-C11-O12 69°; C10-C11-O12-H28 -172°,6.8

## FC(F)(F)Oc1ccc(-c2ccco2)cc1

conformer,shape,ΔE (kJ/mol)
1,F1-C2-O5-C6 -61°; C2-O5-C6-C7 0°; C8-C9-C10-C11 180°,0.0
2,F1-C2-O5-C6 62°; C2-O5-C6-C7 -1°; C8-C9-C10-C11 0°,0.1
3,F1-C2-O5-C6 -168°; C2-O5-C6-C7 148°; C8-C9-C10-C11 175°,0.8

## FC(F)(F)Oc1ccc(OC(F)(F)F)cc1

conformer,shape,ΔE (kJ/mol)
1,F1-C2-O5-C6 -60°; C2-O5-C6-C7 179°; C8-C9-O10-C11 -180°; C9-O10-C11-F12 61°,0.0
2,F1-C2-O5-C6 60°; C2-O5-C6-C7 -180°; C8-C9-O10-C11 1°; C9-O10-C11-F12 -61°,0.1

## FC(F)(F)c1ccc(-c2ccc(CCl)cc2)cc1

conformer,shape,ΔE (kJ/mol)
1,F1-C2-C5-C6 144°; C7-C8-C9-C10 141°; C11-C12-C13-Cl14 81°,0.0
2,F1-C2-C5-C6 89°; C7-C8-C9-C10 89°; C11-C12-C13-Cl14 91°,9.4

## FC(F)c1ccc(C2CC2)cc1

conformer,shape,ΔE (kJ/mol)
1,F1-C2-C4-C5 150°; C6-C7-C8-C9 145°,0.0
2,F1-C2-C4-C5 33°; C6-C7-C8-C9 125°,4.5

## FC(F)c1ccc(C2CCC2)cc1

conformer,shape,ΔE (kJ/mol)
1,F1-C2-C4-C5 151°; C6-C7-C8-C9 -53°,0.0
2,F1-C2-C4-C5 150°; C6-C7-C8-C9 142°,7.8